Distorted molecules, computed positions (Å), relaxed positions (Å), forces (eV/Å, ±0.009) and work on the way back, half of force times distance (eV). Atoms in the order of the SMILES, hydrogens last

C=CO[C@@H](/C=C\C)[S@](C)=O:

atom x y z x0 y0 z0 Fx Fy Fz work
C1 0.557 2.159 -1.924 0.571 2.156 -1.921 0.139 -2.492 -0.109 0.005
C2 0.616 0.923 -2.478 0.617 0.928 -2.431 -0.447 0.984 3.295 0.080
O3 0.535 -0.266 -1.776 0.554 -0.254 -1.755 -0.016 0.066 0.204 0.002
C4 0.480 -0.204 -0.340 0.505 -0.173 -0.346 1.623 1.316 -0.244 0.041
C5 -0.855 0.125 0.189 -0.849 0.163 0.169 -1.364 0.762 0.579 0.005
C6 -1.116 0.707 1.404 -1.114 0.677 1.373 0.720 -1.548 -3.346 0.076
C7 -0.170 1.087 2.402 -0.129 1.061 2.428 2.783 -0.469 1.653 0.085
S8 1.131 -1.843 0.258 1.110 -1.828 0.219 0.197 0.476 -1.620 0.033
C9 -0.251 -2.790 -0.369 -0.287 -2.790 -0.365 -1.387 0.215 -0.119 0.025
O10 1.062 -1.787 1.713 1.027 -1.803 1.698 -0.270 -0.082 1.037 -0.002
H11 0.467 2.351 -0.879 0.445 2.360 -0.870 -0.117 -0.070 0.434 0.003
H12 0.634 2.967 -2.560 0.645 2.991 -2.600 0.135 1.507 -1.181 0.042
H13 0.698 0.748 -3.496 0.715 0.741 -3.490 0.154 -0.333 -1.654 -0.002
H14 1.276 0.532 0.031 1.279 0.503 0.027 -0.955 -0.979 -0.416 0.014
H15 -1.690 -0.095 -0.523 -1.662 -0.079 -0.504 0.712 0.123 0.876 0.019
H16 -2.113 0.825 1.655 -2.159 0.836 1.619 -1.940 0.331 0.292 0.041
H17 0.898 0.990 2.098 0.901 0.980 2.090 -0.806 0.043 0.014 -0.001
H18 -0.285 2.079 2.798 -0.317 2.080 2.768 -0.385 0.549 0.038 0.006
H19 -0.244 0.402 3.264 -0.230 0.400 3.288 -0.057 0.220 -0.196 -0.003
H20 -0.435 -2.579 -1.464 -0.407 -2.630 -1.434 0.588 -0.397 1.136 0.035
H21 -1.180 -2.458 0.182 -1.170 -2.487 0.193 1.035 -0.535 -0.372 0.011
H22 0.001 -3.836 -0.144 -0.048 -3.830 -0.160 -0.343 0.314 -0.302 0.012

Sum of the work: 0.525 eV. Energy above the relaxed shape: 0.518 eV

C1=C[C@@H](c2ccco2)[C@H](c2ccco2)CC1:

atom x y z x0 y0 z0 Fx Fy Fz work
C1 -0.808 -2.805 1.200 -0.755 -2.802 1.204 4.099 12.205 -4.471 0.118
C2 -0.249 -2.247 0.057 -0.179 -2.406 0.069 -1.284 -8.579 0.461 0.640
C3 0.323 -1.076 -0.314 0.307 -0.999 -0.176 3.192 6.605 4.388 0.532
C4 0.035 -0.547 -1.606 0.020 -0.546 -1.564 -1.315 0.439 0.421 0.019
C5 0.858 -0.052 -2.513 0.803 -0.096 -2.576 -6.847 1.146 -3.959 0.288
C6 -0.133 0.383 -3.835 -0.079 0.237 -3.655 -1.619 -4.560 11.815 1.353
C7 -1.322 -0.009 -3.232 -1.328 -0.038 -3.214 -0.604 0.610 -0.662 -0.013
O8 -1.327 -0.469 -1.828 -1.292 -0.518 -1.940 1.727 0.974 -4.609 0.264
C9 -0.269 -0.042 0.897 -0.293 -0.025 0.859 -0.853 1.804 -2.272 0.069
C10 0.385 1.312 0.747 0.320 1.323 0.744 -2.933 1.771 0.886 0.104
C11 -0.050 2.620 0.481 -0.168 2.544 0.411 -12.887 -5.521 -3.024 1.076
C12 0.874 3.462 0.414 0.939 3.454 0.462 9.313 6.059 0.318 0.286
C13 2.030 2.713 0.758 2.012 2.714 0.822 -8.328 2.542 -2.009 0.012
O14 1.590 1.583 1.113 1.659 1.410 1.000 3.809 -6.782 0.967 0.663
C15 -0.209 -0.690 2.265 -0.152 -0.616 2.263 4.367 4.442 0.958 0.288
C16 -0.958 -1.910 2.290 -0.962 -1.900 2.385 -1.750 1.262 0.349 0.026
H17 -1.021 -3.677 1.251 -1.097 -3.826 1.289 -2.686 -10.561 0.403 0.897
H18 -0.017 -2.984 -0.734 -0.049 -3.110 -0.744 -0.627 -0.294 0.298 0.027
H19 1.489 -0.941 -0.150 1.397 -0.973 -0.071 -2.025 -0.880 -0.280 0.096
H20 1.825 -0.104 -2.463 1.875 -0.003 -2.547 5.289 -0.009 0.053 0.130
H21 0.236 0.668 -4.669 0.183 0.629 -4.622 1.693 1.907 -5.602 -0.214
H22 -2.333 -0.039 -3.678 -2.303 0.041 -3.658 0.769 0.149 0.551 0.023
H23 -1.363 0.183 0.620 -1.356 0.089 0.630 1.421 -0.524 0.269 0.031
H24 -1.223 2.810 0.037 -1.188 2.762 0.149 3.384 -0.493 1.569 0.159
H25 1.029 4.548 0.342 0.932 4.509 0.257 -0.986 -0.704 -0.495 0.083
H26 2.902 2.879 1.016 3.047 2.946 0.991 8.186 2.110 2.127 0.638
H27 0.924 -0.877 2.387 0.904 -0.822 2.451 -1.445 0.121 0.259 0.026
H28 -0.457 0.210 3.133 -0.477 0.115 3.004 0.334 -2.813 -2.318 0.280
H29 -0.803 -2.372 3.150 -0.692 -2.429 3.302 1.106 -2.370 4.009 0.434
H30 -1.909 -1.524 2.491 -2.027 -1.665 2.475 -2.501 -0.054 -0.402 0.155

Sum of the work: 8.487 eV. Energy above the relaxed shape: 8.493 eV

O=C(O)CCC(=S)B(O)O:

atom x y z x0 y0 z0 Fx Fy Fz work
O1 1.077 -1.122 -0.477 1.103 -1.198 -0.551 1.464 3.877 -1.333 -0.079
C2 1.855 -0.050 -0.400 1.809 -0.258 -0.288 -1.281 -15.765 0.403 1.692
O3 3.094 -0.409 -0.218 3.151 -0.345 -0.256 4.023 1.306 -0.422 0.164
C4 1.359 1.045 0.101 1.325 1.123 0.055 -2.914 9.829 -1.345 0.464
C5 -0.172 1.171 -0.068 -0.176 1.253 -0.169 2.225 3.740 -5.137 0.408
C6 -0.950 0.273 0.601 -0.958 0.279 0.680 -1.814 -2.400 7.320 0.289
S7 -0.840 0.320 2.346 -0.862 0.304 2.307 -0.261 -0.297 -2.233 0.049
B8 -1.964 -0.758 0.115 -1.880 -0.807 -0.023 -1.511 -2.142 -5.250 0.351
O9 -2.133 -0.608 -1.360 -2.151 -0.651 -1.344 -2.984 -3.299 1.264 0.108
O10 -2.603 -1.860 0.682 -2.415 -1.833 0.679 2.082 2.257 2.647 0.222
H11 3.430 -1.329 -0.417 3.370 -1.262 -0.463 -1.889 1.490 0.021 0.106
H12 1.841 1.842 -0.625 1.885 1.845 -0.538 -0.894 -0.490 1.538 0.046
H13 1.597 1.343 1.068 1.572 1.308 1.101 1.053 -0.002 1.696 0.015
H14 -0.519 2.224 0.049 -0.479 2.267 0.097 0.487 -0.597 0.711 0.014
H15 -0.358 1.083 -1.159 -0.414 1.088 -1.218 0.106 -0.369 0.376 -0.015
H16 -2.849 -1.374 -1.768 -2.719 -1.349 -1.676 3.123 3.259 2.033 0.337
H17 -2.287 -1.809 1.667 -2.164 -1.764 1.608 -1.014 -0.395 -2.286 -0.004

Sum of the work: 4.168 eV. Energy above the relaxed shape: 4.278 eV

CC(=O)NCC(O)(O)c1ccc(F)cc1:

atom x y z x0 y0 z0 Fx Fy Fz work
C1 4.205 1.160 -1.242 4.205 1.160 -1.242 -0.014 -0.015 -0.033 0.000
C2 3.073 0.569 -0.448 3.073 0.569 -0.448 0.015 -0.037 0.006 0.000
O3 3.206 -0.484 0.170 3.206 -0.484 0.170 -0.008 0.033 -0.013 0.000
N4 1.912 1.256 -0.455 1.912 1.256 -0.455 0.006 -0.021 0.025 0.000
C5 0.731 0.815 0.259 0.731 0.815 0.259 -0.004 0.010 -0.010 0.000
C6 0.031 -0.407 -0.356 0.031 -0.407 -0.356 -0.002 -0.026 0.000 0.000
O7 0.720 -1.589 -0.106 0.720 -1.589 -0.106 -0.015 0.015 -0.003 0.000
O8 -0.034 -0.134 -1.744 -0.034 -0.134 -1.744 0.006 0.012 0.014 0.000
C9 -1.362 -0.539 0.236 -1.362 -0.539 0.236 -0.052 0.026 -0.018 0.000
C10 -2.398 0.265 -0.239 -2.398 0.265 -0.239 -0.010 0.014 -0.005 0.000
C11 -3.668 0.196 0.322 -3.668 0.196 0.322 0.061 -0.007 -0.013 0.000
C12 -3.878 -0.689 1.364 -3.878 -0.689 1.364 -0.112 -0.078 0.126 0.000
F13 -5.103 -0.763 1.912 -5.103 -0.763 1.912 0.015 0.013 -0.023 0.000
C14 -2.876 -1.502 1.858 -2.876 -1.502 1.858 -0.435 -1.655 1.945 0.000
C15 -1.610 -1.419 1.286 -1.610 -1.419 1.286 -0.002 -0.092 0.103 0.000
H16 4.001 2.171 -1.586 4.001 2.171 -1.586 0.002 -0.005 -0.003 0.000
H17 4.395 0.518 -2.101 4.395 0.518 -2.101 -0.008 0.015 0.021 0.000
H18 5.097 1.158 -0.622 5.097 1.158 -0.622 0.013 0.006 0.013 0.000
H19 1.811 2.000 -1.119 1.811 2.000 -1.119 -0.005 0.020 -0.010 0.000
H20 0.031 1.647 0.274 0.031 1.647 0.274 0.011 -0.004 0.001 0.000
H21 0.999 0.568 1.285 0.999 0.568 1.285 -0.001 0.001 0.005 0.000
H22 1.665 -1.377 -0.004 1.665 -1.377 -0.004 0.020 0.000 0.000 0.000
H23 -0.350 -0.939 -2.162 -0.350 -0.939 -2.162 -0.007 -0.009 -0.007 0.000
H24 -2.211 0.941 -1.061 -2.211 0.941 -1.061 -0.003 -0.003 0.002 0.000
H25 -4.482 0.809 -0.035 -4.482 0.809 -0.035 0.000 -0.009 0.004 0.000
H26 -3.109 -2.251 2.750 -3.088 -2.182 2.669 0.525 1.791 -2.124 0.153
H27 -0.810 -2.049 1.644 -0.810 -2.049 1.644 0.002 0.006 -0.005 0.000

Sum of the work: 0.153 eV. Energy above the relaxed shape: 0.169 eV